Calculated geometry (isolated molecules, Å, at the energy minimum):

33
C15H15NO2
C 2.0420 2.9113 -0.9087
C -3.2991 -3.0275 -0.3846
H -2.0368 -3.4525 1.2967
H 0.6378 -1.5484 -1.0747
C -1.6772 -1.4791 0.5339
H -0.7644 -1.6434 2.4646
C 1.3493 0.7601 -1.7566
C 2.5023 3.1622 1.5471
H 1.8792 0.6397 1.5977
H 2.2775 3.9521 -1.0638
C 2.1132 2.3558 0.3646
C 1.8080 1.0137 0.5875
C -2.0503 -0.5486 -0.4366
H -3.7867 -3.9918 -0.3553
C -3.0361 -0.8510 -1.3712
H 1.5843 2.5031 -2.9653
H -1.5663 0.4201 -0.4564
O 2.8317 4.4335 1.2363
H 0.7389 -2.7774 0.8752
H 1.0491 0.1361 -2.5893
C -2.3126 -2.7219 0.5462
C 0.7836 -1.6934 0.9784
C 1.4280 0.1932 -0.4748
C -3.6627 -2.0919 -1.3479
H 3.0591 4.8543 2.0740
C -0.5659 -1.1758 1.4984
H -0.5019 -0.0997 1.6632
O 2.5303 2.7538 2.6818
H -3.3165 -0.1161 -2.1130
C 1.6535 2.0947 -1.9670
H -4.4323 -2.3262 -2.0695
H 1.5694 -1.4775 1.7021
N 1.1717 -1.1613 -0.3131
SMILES: O=C(O)c1cccc(NCCc2ccccc2)c1

19
C8H8BrNO
H 1.6176 2.6271 -2.0827
C -3.0212 -1.5217 0.8249
O -3.8087 -0.8492 0.2065
H -3.3428 -2.4251 1.3670
C -1.5522 -1.2133 0.9022
H -0.6534 1.9453 -1.4299
C 0.0099 0.3818 -0.1116
C 0.2064 1.4336 -1.0184
C 2.6075 1.1748 -0.8567
C 1.1264 -0.2716 0.4190
H -2.0246 0.3701 -0.3131
C 2.3975 0.1401 0.0373
C 1.4851 1.8164 -1.3804
H 1.0194 -1.0786 1.1275
H -1.0251 -2.0616 0.4394
Br 3.8888 -0.7575 0.7771
H 3.6066 1.4701 -1.1355
N -1.2719 0.0360 0.2677
H -1.2651 -1.2168 1.9597
SMILES: O=CCNc1cccc(Br)c1